# Calculated electron affinities of radicals (gas phase, 298.15 K, ±0.6 kcal/mol)

radical	anion	electron affinity (kcal/mol)
C=CC(CC[O])CC(C=C)C1CC1	C=CC(CC[O-])CC(C=C)C1CC1	49.0
[CH2]S(=O)(=O)CC(=O)OC(C)CN(C)C	[CH2-]S(=O)(=O)CC(=O)OC(C)CN(C)C	55.9
CC(C)(C)CC([O])(O)c1ccc(Cl)cc1	CC(C)(C)CC([O-])(O)c1ccc(Cl)cc1	70.4
CC(CN(C)C)OC(=O)[CH]S(C)(=O)=O	CC(CN(C)C)OC(=O)[CH-]S(C)(=O)=O	73.1